Bond strengths, computed (isolated molecules, 298.15 K, ±2 kJ/mol)

SC1CCN(c2ccccc2)C1:

bond	radicals formed	bond dissociation enthalpy (kJ/mol)
C-S	[SH] + [CH]1CCN(c2ccccc2)C1	306
C-N	SC1CC[N]C1 + [c]1ccccc1	402
S-H	[S]C1CCN(c2ccccc2)C1 + [H]	368
C-H	S[C]1CCN(c2ccccc2)C1 + [H]	389
C-H	SC1[CH]CN(c2ccccc2)C1 + [H]	406
C-H	SC1C[CH]N(c2ccccc2)C1 + [H]	380
C-H	SC1CCN(c2[c]cccc2)C1 + [H]	471
C-H	SC1CCN(c2c[c]ccc2)C1 + [H]	470
C-H	SC1CCN(c2cc[c]cc2)C1 + [H]	476
C-H	SC1[CH]N(c2ccccc2)CC1 + [H]	367

SC1CCNC1:

bond	radicals formed	bond dissociation enthalpy (kJ/mol)
C-S	[SH] + [CH]1CCNC1	303
S-H	[S]C1CCNC1 + [H]	360
C-H	S[C]1CCNC1 + [H]	386
C-H	SC1[CH]CNC1 + [H]	401
C-H	SC1C[CH]NC1 + [H]	379
N-H	SC1CC[N]C1 + [H]	385
C-H	SC1[CH]NCC1 + [H]	371

SN1CCC(c2ccccc2)C1:

bond	radicals formed	bond dissociation enthalpy (kJ/mol)
N-S	[SH] + c1ccc(C2CC[N]C2)cc1	250
C-C	SN1C[CH]CC1 + [c]1ccccc1	419
S-H	[S]N1CCC(c2ccccc2)C1 + [H]	287
C-H	SN1[CH]CC(c2ccccc2)C1 + [H]	384
C-H	SN1C[CH]C(c2ccccc2)C1 + [H]	408
C-H	SN1CC[C](c2ccccc2)C1 + [H]	353
C-H	SN1CCC(c2[c]cccc2)C1 + [H]	472
C-H	SN1CCC(c2c[c]ccc2)C1 + [H]	471
C-H	SN1CCC(c2cc[c]cc2)C1 + [H]	473
C-H	SN1[CH]C(c2ccccc2)CC1 + [H]	382

SN1CCCC1:

bond	radicals formed	bond dissociation enthalpy (kJ/mol)
N-S	[SH] + C1CC[N]C1	249
S-H	[S]N1CCCC1 + [H]	287
C-H	SN1[CH]CCC1 + [H]	384
C-H	SN1C[CH]CC1 + [H]	409

c1ccc(C2CCN(c3ccccc3)C2)cc1:

bond	radicals formed	bond dissociation enthalpy (kJ/mol)
C-C	[c]1ccccc1 + [CH]1CCN(c2ccccc2)C1	424
C-N	c1ccc(C2CC[N]C2)cc1 + [c]1ccccc1	403
C-H	[c]1ccc(C2CCN(c3ccccc3)C2)cc1 + [H]	472
C-H	[c]1cccc(C2CCN(c3ccccc3)C2)c1 + [H]	470
C-H	[c]1ccccc1C1CCN(c2ccccc2)C1 + [H]	470
C-H	c1ccc([C]2CCN(c3ccccc3)C2)cc1 + [H]	357
C-H	[CH]1CN(c2ccccc2)CC1c1ccccc1 + [H]	413
C-H	[CH]1CC(c2ccccc2)CN1c1ccccc1 + [H]	376
C-H	[c]1ccccc1N1CCC(c2ccccc2)C1 + [H]	471
C-H	[c]1cccc(N2CCC(c3ccccc3)C2)c1 + [H]	469
C-H	[c]1ccc(N2CCC(c3ccccc3)C2)cc1 + [H]	476
C-H	[CH]1C(c2ccccc2)CCN1c1ccccc1 + [H]	373

c1ccc(CN2CCC(C3CC3)C2)cc1:

bond	radicals formed	bond dissociation enthalpy (kJ/mol)
C-C	[c]1ccccc1 + [CH2]N1CCC(C2CC2)C1	401
C-N	[CH2]c1ccccc1 + C1CC(C2CC2)C[N]1	279
C-C	[CH]1CCN(Cc2ccccc2)C1 + [CH]1CC1	404
C-H	[c]1ccc(CN2CCC(C3CC3)C2)cc1 + [H]	472
C-H	[c]1cccc(CN2CCC(C3CC3)C2)c1 + [H]	470
C-H	[c]1ccccc1CN1CCC(C2CC2)C1 + [H]	471
C-H	[CH](c1ccccc1)N1CCC(C2CC2)C1 + [H]	353
C-H	[CH]1CC(C2CC2)CN1Cc1ccccc1 + [H]	383
C-H	[CH]1CN(Cc2ccccc2)CC1C1CC1 + [H]	409
C-H	c1ccc(CN2CC[C](C3CC3)C2)cc1 + [H]	396
C-H	c1ccc(CN2CCC([C]3CC3)C2)cc1 + [H]	445
C-H	[CH]1CC1C1CCN(Cc2ccccc2)C1 + [H]	455
C-H	[CH]1C(C2CC2)CCN1Cc1ccccc1 + [H]	380

c1ccc(CN2CCC(c3ccccc3)C2)cc1:

bond	radicals formed	bond dissociation enthalpy (kJ/mol)
C-C	[c]1ccccc1 + [CH2]N1CCC(c2ccccc2)C1	401
C-N	[CH2]c1ccccc1 + c1ccc(C2CC[N]C2)cc1	281
C-C	[CH]1CCN(Cc2ccccc2)C1 + [c]1ccccc1	422
C-H	[c]1ccc(CN2CCC(c3ccccc3)C2)cc1 + [H]	472
C-H	[c]1cccc(CN2CCC(c3ccccc3)C2)c1 + [H]	470
C-H	[c]1ccccc1CN1CCC(c2ccccc2)C1 + [H]	473
C-H	[CH](c1ccccc1)N1CCC(c2ccccc2)C1 + [H]	352
C-H	[CH]1CC(c2ccccc2)CN1Cc1ccccc1 + [H]	383
C-H	[CH]1CN(Cc2ccccc2)CC1c1ccccc1 + [H]	410
C-H	c1ccc(CN2CC[C](c3ccccc3)C2)cc1 + [H]	354
C-H	[c]1ccccc1C1CCN(Cc2ccccc2)C1 + [H]	470
C-H	[c]1cccc(C2CCN(Cc3ccccc3)C2)c1 + [H]	470
C-H	[c]1ccc(C2CCN(Cc3ccccc3)C2)cc1 + [H]	472
C-H	[CH]1C(c2ccccc2)CCN1Cc1ccccc1 + [H]	382

c1ccc(CN2CCCC2)cc1:

bond	radicals formed	bond dissociation enthalpy (kJ/mol)
C-C	[c]1ccccc1 + [CH2]N1CCCC1	400
C-N	[CH2]c1ccccc1 + C1CC[N]C1	278
C-H	[c]1ccc(CN2CCCC2)cc1 + [H]	472
C-H	[c]1cccc(CN2CCCC2)c1 + [H]	470
C-H	[c]1ccccc1CN1CCCC1 + [H]	471
C-H	[CH](c1ccccc1)N1CCCC1 + [H]	353
C-H	[CH]1CCCN1Cc1ccccc1 + [H]	381
C-H	[CH]1CCN(Cc2ccccc2)C1 + [H]	408